**Bond lengths and angles, calculated (gas phase, atoms numbered as in the SMILES, hydrogens last)**

Oc1nnc(C(F)(F)F)cc1C#C[C@@H]1CCCNC1

bond: length (Å)
O1-C2: 1.339
C2:N3: 1.321
N3:N4: 1.329
N4:C5: 1.323
C5-C6: 1.510
C6-F7: 1.331
C6-F8: 1.340
C6-F9: 1.331
C5:C10: 1.394
C10:C11: 1.381
C11-C12: 1.419
C12#C13: 1.209
C13-C14: 1.461
C14-C15: 1.538
C15-C16: 1.525
C16-C17: 1.527
C17-N18: 1.460
N18-C19: 1.451
C11:C2: 1.411
C19-C14: 1.544

angle: value (degrees)
O1-C2-N3: 116.9
O1-C2-C11: 118.7
N3-C2-C11: 124.4
C2-N3-N4: 119.8
N3-N4-C5: 118.8
N4-C5-C6: 114.1
N4-C5-C10: 124.3
C6-C5-C10: 121.6
C5-C6-F7: 111.6
C5-C6-F8: 110.7
C5-C6-F9: 111.5
F7-C6-F8: 107.5
F7-C6-F9: 107.7
F8-C6-F9: 107.5

C=C(/C=C\C#CC)[N+](=O)[O-]

bond: length (Å)
C1=C2: 1.334
C2-C3: 1.455
C3=C4: 1.347
C4-C5: 1.420
C5#C6: 1.210
C6-C7: 1.458
C2-N8: 1.488
N8=O9: 1.223
N8-O10: 1.220

angle: value (degrees)
C1-C2-C3: 129.2
C1-C2-N8: 116.4
C3-C2-N8: 114.4
C2-C3-C4: 126.3
C3-C4-C5: 126.8
C4-C5-C6: 177.4
C5-C6-C7: 179.2
C2-N8-O9: 117.1
C2-N8-O10: 118.3
O9-N8-O10: 124.6